Vibrations, calculated (gas phase, harmonic)

CC(=O)CCC(=O)O[C@@H](C)C[C@@H]1CO1, C10H16O4

Frequencies (harmonic, cm-1): 7, 35, 40, 56, 66, 83, 113, 115, 162, 166, 236, 246, 277, 306, 320, 390, 413, 462, 466, 484, 526, 591, 615, 687, 779, 786, 839, 860, 878, 909, 940, 946, 957, 976, 1003, 1042, 1050, 1092, 1096, 1147, 1155, 1166, 1172, 1189, 1192, 1212, 1255, 1266, 1275, 1292, 1312, 1378, 1385, 1399, 1405, 1418, 1424, 1449, 1460, 1470, 1470, 1474, 1486, 1498, 1507, 1536, 1772, 1785, 3040, 3043, 3044, 3049, 3068, 3091, 3096, 3102, 3108, 3116, 3126, 3135, 3140, 3146, 3166, 3203
Zero-point energy: 158.2 kcal/mol
Entropy at 298.15 K (vibrations below 60 cm^-1 counted as 60): 534.2 J/(mol K)
Rotational constants (GHz): 0.903, 0.442, 0.331

CC(=O)CCC(=O)O[C@@H](C)CCCl, C9H15ClO3

Frequencies (harmonic, cm-1): 24, 38, 48, 68, 101, 106, 118, 128, 150, 170, 232, 255, 271, 279, 311, 388, 460, 467, 476, 486, 580, 622, 673, 761, 779, 786, 843, 873, 924, 947, 958, 969, 1004, 1043, 1067, 1092, 1100, 1144, 1166, 1192, 1214, 1223, 1250, 1268, 1281, 1325, 1356, 1379, 1386, 1405, 1414, 1422, 1425, 1450, 1464, 1474, 1483, 1487, 1498, 1504, 1507, 1773, 1784, 3044, 3046, 3049, 3050, 3068, 3088, 3096, 3099, 3103, 3115, 3131, 3132, 3135, 3168, 3168
Zero-point energy: 146.3 kcal/mol
Entropy at 298.15 K (vibrations below 60 cm^-1 counted as 60): 524.9 J/(mol K)
Rotational constants (GHz): 0.782, 0.458, 0.313